# Computed enthalpies of isomers (isolated molecules, 298.15 K, ±0.012 eV)

## C16H15BrN4OS

| isomer | enthalpy above the lowest of these (eV) |
| --- | --- |
| O=C(Nc1cccc(Br)c1)[C@@]12CCCS[C@H]1Cc1ncnnc12 | 0.196 |
| O=C(Nc1cccc(Br)c1)[C@@]12CCCS[C@@H]1Cc1ncnnc12 | 0.000 |

## C10H16O2

| isomer | enthalpy above the lowest of these (eV) |
| --- | --- |
| CC(C)[C@@H]1C[C@@H](C2CC2)OC1=O | 0.025 |
| CC(C)[C@@H]1C[C@H](C2CC2)OC1=O | 0.000 |

## C13H18N4O

| isomer | enthalpy above the lowest of these (eV) |
| --- | --- |
| N#C[C@@H]1CCCC[C@H]1NCNC(=O)c1cc[nH]c1 | 0.037 |
| N#C[C@@H]1CCCC[C@@H]1NCNC(=O)c1cc[nH]c1 | 0.000 |

## C11H18N2OS

| isomer | enthalpy above the lowest of these (eV) |
| --- | --- |
| CS[C@@]12CCC[C@H]1[C@@H](/N=N/C1CC1)OC2 | 0.570 |
| CS[C@@]12CCC[C@@H]1[C@H](/N=N/C1CC1)OC2 | 0.000 |

## C9H9F3O

| isomer | enthalpy above the lowest of these (eV) |
| --- | --- |
| FC(F)(F)[C@@H]1CC[C@@H]1c1ccco1 | 0.140 |
| FC(F)(F)[C@@H]1CC[C@H]1c1ccco1 | 0.000 |

## C13H17N3O3

| isomer | enthalpy above the lowest of these (eV) |
| --- | --- |
| CCOc1nnnc2c1C[C@@H]2C(=O)[C@H]1CCCCO1 | 0.000 |
| CCOc1nnnc2c1C[C@@H]2C(=O)[C@@H]1CCCCO1 | 0.051 |

## C4H8N2O2

| isomer | enthalpy above the lowest of these (eV) |
| --- | --- |
| CC/N=C/C[N+](=O)[O-] | 4.318 |
| CCNC(=O)NC=O | 0.000 |
| N[C@@H]1N[C@H]1CC(=O)O | 1.531 |
| C=CN(CN)C(=O)O | 0.874 |
| NC/C(=N/O)[C@@H]1CO1 | 4.008 |

## C14H18BN3O4S

| isomer | enthalpy above the lowest of these (eV) |
| --- | --- |
| N#C[C@@]12CCC[C@@H](Oc3ccnc(OB(O)O)n3)[C@H](S)C[C@@H]1C2 | 0.000 |
| N#C[C@@]12CCC[C@@H](Oc3ccnc(OB(O)O)n3)[C@H](S)C[C@H]1C2 | 0.322 |
| N#C[C@@]12CCC[C@@H](Oc3ccnc(OB(O)O)n3)[C@@H](S)C[C@@H]1C2 | 0.056 |
| N#C[C@@]12CCC[C@@H](Oc3ccnc(OB(O)O)n3)[C@@H](S)C[C@H]1C2 | 0.168 |